**Bond strengths (calculated, isolated molecules, 298.15 K, some bonds left out, ±0.019 eV)**

**CSCOO**

bond	radicals formed	bond dissociation enthalpy (eV)
C-H	[CH2]SCOO + [H] (hydrogen atom)	4.127
O-H	CSCO[O] + [H] (hydrogen atom)	3.802
C-S	[CH3] (methyl radical) + OOC[S]	3.233
C-O	[CH2]SC + [O]O	2.783
O-O	CSC[O] + [OH] (hydroxyl radical)	1.900

**BrC1OCCS1**

bond	radicals formed	bond dissociation enthalpy (eV)
C-H	BrC1O[CH]CS1 + [H] (hydrogen atom)	4.198
C-H	Br[C]1OCCS1 + [H] (hydrogen atom)	4.065
C-H	BrC1OC[CH]S1 + [H] (hydrogen atom)	4.032
C-Br	[Br] (bromine atom) + [CH]1OCCS1	2.774

**CC(N)(C#N)CCl**

bond	radicals formed	bond dissociation enthalpy (eV)
C-C	C[C](N)CCl + [C]#N	4.646
N-H	CC([NH])(C#N)CCl + [H] (hydrogen atom)	4.515
C-H	[CH2]C(N)(C#N)CCl + [H] (hydrogen atom)	4.487
C-H	CC(N)(C#N)[CH]Cl + [H] (hydrogen atom)	4.324
C-Cl	[CH2]C(C)(N)C#N + [Cl] (chlorine atom)	3.699
C-N	C[C](C#N)CCl + [NH2] (amino radical)	3.393
C-C	[CH3] (methyl radical) + N#C[C](N)CCl	3.210
C-C	C[C](N)C#N + [CH2]Cl	3.116

**SC1CCC(Cl)CC1**

bond	radicals formed	bond dissociation enthalpy (eV)
C-H	SC1[CH]CC(Cl)CC1 + [H] (hydrogen atom)	4.324
C-H	SC1C[CH]C(Cl)CC1 + [H] (hydrogen atom)	4.257
C-H	SC1CC[C](Cl)CC1 + [H] (hydrogen atom)	4.191
C-H	S[C]1CCC(Cl)CC1 + [H] (hydrogen atom)	4.047
S-H	[S]C1CCC(Cl)CC1 + [H] (hydrogen atom)	3.803
C-Cl	SC1CC[CH]CC1 + [Cl] (chlorine atom)	3.725
C-S	[SH] (sulfanyl radical) + ClC1CC[CH]CC1	3.243